Heats of reaction, calculated (gas phase, 298.15 K, ±3 kJ/mol)

reaction: reaction enthalpy (kJ/mol) | Gibbs energy of reaction (kJ/mol)
C=Cc1cccc(NCC(N)=O)c1 + nitric acid (O[N+](=O)[O-]) = C=Cc1cc(NCC(N)=O)ccc1[N+](=O)[O-] + water (O): -115 | -108
C=Cc1cccc(NCC(N)=O)c1 + hydrogen bromide (Br) = CC(Br)c1cccc(NCC(N)=O)c1: -67 | -21
C=Cc1cccc(NCC(N)=O)c1 + hydrogen chloride (Cl) = NC(=O)CNc1cccc(CCCl)c1: -53 | -7
C=Cc1cccc(NCC(N)=O)c1 + hydrogen bromide (Br) = NC(=O)CNc1cccc(CCBr)c1: -62 | -18